Electron affinities of radicals, computed (gas phase, 298.15 K, ±1.9 kJ/mol):

radical: anion | electron affinity (kJ/mol)
- [CH2]C(=O)OCNCCO: [CH2-]C(=O)OCNCCO | 204
- CC(=O)OCNCC[O]: CC(=O)OCNCC[O-] | 220
- COC(=O)[C](C)CO: COC(=O)[C-](C)CO | 169
- COC(=O)C(C)C[O]: COC(=O)C(C)C[O-] | 212
- NCc1ccccc1[S]: NCc1ccccc1[S-] | 251
- [NH]CC1CCN1: [NH-]CC1CCN1 | 97
- NCC1CC[N]1: NCC1CC[N-]1 | 83
- C=C[C](C=O)OC=N: C=C[C-](C=O)OC=N | 204
- CC([O])=CS(C)=O: CC([O-])=CS(C)=O | 258
- [CH2]S(=O)C=C(C)O: [CH2-]S(=O)C=C(C)O | 209
- [C]#CC(O)(O)CCN: [C-]#CC(O)(O)CCN | 332
- C#CC([O])(O)CCN: C#CC([O-])(O)CCN | 294